**Electron affinities of radicals (computed, isolated molecules, 298.15 K, ±2 kJ/mol)**

{"radical": "CSc1cc2cccc([NH])c2[nH]1", "anion": "CSc1cc2cccc([NH-])c2[nH]1", "electron_affinity_kj_per_mol": 168}
{"radical": "CSc1cc2cccc([O])c2[nH]1", "anion": "CSc1cc2cccc([O-])c2[nH]1", "electron_affinity_kj_per_mol": 217}
{"radical": "[CH2]C(=O)Nc1cccc2cc(SC)[nH]c12", "anion": "[CH2-]C(=O)Nc1cccc2cc(SC)[nH]c12", "electron_affinity_kj_per_mol": 232}
{"radical": "CSC1=Cc2cccc(N)c2[N]1", "anion": "CSc1cc2cccc(N)c2[n-]1", "electron_affinity_kj_per_mol": 238}
{"radical": "CSc1cc2cccc([S])c2[nH]1", "anion": "CSc1cc2cccc([S-])c2[nH]1", "electron_affinity_kj_per_mol": 243}
{"radical": "CSC1=Cc2ccccc2[N]1", "anion": "CSc1cc2ccccc2[n-]1", "electron_affinity_kj_per_mol": 248}
{"radical": "[CH2]S(=O)(=O)c1cccc2cc(SC)[nH]c12", "anion": "[CH2-]S(=O)(=O)c1cccc2cc(SC)[nH]c12", "electron_affinity_kj_per_mol": 248}
{"radical": "CSc1cccc2c1[N]C(C(C)C)=C2", "anion": "CSc1cccc2cc(C(C)C)[n-]c12", "electron_affinity_kj_per_mol": 254}
{"radical": "CSc1cccc2c1[N]C(C(C)(C)C)=C2", "anion": "CSc1cccc2cc(C(C)(C)C)[n-]c12", "electron_affinity_kj_per_mol": 256}
{"radical": "CSC1=Cc2cccc(O)c2[N]1", "anion": "CSc1cc2cccc(O)c2[n-]1", "electron_affinity_kj_per_mol": 258}
{"radical": "CSC1=Cc2cccc(Cc3ccccc3)c2[N]1", "anion": "CSc1cc2cccc(Cc3ccccc3)c2[n-]1", "electron_affinity_kj_per_mol": 264}
{"radical": "CSC1=Cc2cccc(F)c2[N]1", "anion": "CSc1cc2cccc(F)c2[n-]1", "electron_affinity_kj_per_mol": 267}
{"radical": "CSC1=Cc2cccc(NC(C)=O)c2[N]1", "anion": "CSc1cc2cccc(NC(C)=O)c2[n-]1", "electron_affinity_kj_per_mol": 274}
{"radical": "CSc1cc2cccc([N]C(C)=O)c2[nH]1", "anion": "CSc1cc2cccc([N-]C(C)=O)c2[nH]1", "electron_affinity_kj_per_mol": 275}
{"radical": "CSC1=Cc2cccc(S)c2[N]1", "anion": "CSc1cc2cccc(S)c2[n-]1", "electron_affinity_kj_per_mol": 278}
{"radical": "CSc1cccc2c1[N]C(Br)=C2", "anion": "CSc1cccc2cc(Br)[n-]c12", "electron_affinity_kj_per_mol": 283}
{"radical": "CSC1=Cc2cccc(S(C)(=O)=O)c2[N]1", "anion": "CSc1cc2cccc(S(C)(=O)=O)c2[n-]1", "electron_affinity_kj_per_mol": 312}